Computed bonds broken and formed (isolated molecules, 298.15 K, bond dissociation enthalpies in kJ/mol, from a machine-learned potential, ±3 kJ/mol)

CC(C)(C)c1nc2ccc(CN)cc2[nH]1 + CCl → Cc1nc2ccc(CN)cc2[nH]1 + CC(C)(C)Cl; broken C-C in CC(C)(C)c1nc2ccc(CN)cc2[nH]1 443.2, C-Cl in CCl 349.7; formed C-C in Cc1nc2ccc(CN)cc2[nH]1 458.5, C-Cl in CC(C)(C)Cl 357.3; ΔH 792.9 - 815.8 = -22.9 kJ/mol